## Deprotonation enthalpies, computed (gas phase, 298.15 K, ±2 kJ/mol)

### C=CC1CCN(NC(C)=O)C1

ion formed,atom,deprotonation enthalpy (kJ/mol)
C=CC1CCN([N-]C(C)=O)C1,N,1479.3
C=CC1CCN(NC([CH2-])=O)C1,C,1553.8

### COOC(C)CCO

ion formed,atom,deprotonation enthalpy (kJ/mol)
COOC(C)CC[O-],O,1548.6

### CC1C(=O)OCC1[SiH3]

ion formed,atom,deprotonation enthalpy (kJ/mol)
C[C-]1C(=O)OCC1[SiH3],C,1524.2

### CS(=O)(=O)C1NC(=O)C1C#N

ion formed,atom,deprotonation enthalpy (kJ/mol)
CS(=O)(=O)C1[N-]C(=O)C1C#N,N,1358.0
CS(=O)(=O)C1NC(=O)[C-]1C#N,C,1365.4
[CH2-]S(=O)(=O)C1NC(=O)C1C#N,C,1436.0
CS(=O)(=O)[C-]1NC(=O)C1C#N,C,1454.2

### CSCOC(=O)NCC(F)(F)F

ion formed,atom,deprotonation enthalpy (kJ/mol)
CSCOC(=O)[N-]CC(F)(F)F,N,1438.5

### CC(=O)NCNC(=O)C(N)C(N)=O

ion formed,atom,deprotonation enthalpy (kJ/mol)
CC(=O)NC[N-]C(=O)C(N)C(N)=O,N,1431.1
CC(=O)NCNC(=O)[C-](N)C(N)=O,C,1437.9
CC(=O)NCNC(=O)C(N)C([NH-])=O,N,1442.8
CC(=O)[N-]CNC(=O)C(N)C(N)=O,N,1458.6
[CH2-]C(=O)NCNC(=O)C(N)C(N)=O,C,1526.1
CC(=O)NCNC(=O)C([NH-])C(N)=O,N,1539.5

### C#CCC(=O)OCCl

ion formed,atom,deprotonation enthalpy (kJ/mol)
C#C[CH-]C(=O)OCCl,C,1445.2
[C-]#CCC(=O)OCCl,C,1541.0